Geometry, calculated (isolated molecules, Å, at the energy minimum)

34
C14H15Cl2NOS
H 3.7320 -4.8343 0.5131
C 1.7680 -0.5719 -0.9327
Cl -3.6553 3.8575 -0.4560
N -1.3830 -2.1761 0.1017
C -0.4946 -1.1985 -0.3436
H 2.1046 -5.2125 -0.0674
C -1.4174 2.7988 0.7672
H 2.3319 -4.5379 1.5506
Cl 0.5270 1.5493 2.2627
H -2.1990 -1.8065 0.5603
C 2.6918 -4.5128 0.5239
C -0.5113 2.4074 -1.5431
C 2.5757 -3.1186 -0.0392
H -1.9815 0.2923 -0.6787
C -1.0553 2.0363 1.8418
H 2.0216 1.4152 -1.7007
H 0.1287 2.8598 -2.3017
H 3.1597 -2.4071 0.5510
H 2.8180 -0.8073 -1.0142
O 1.2040 -2.7582 0.0023
C -0.9248 0.0571 -0.7492
H -0.9370 -2.9012 0.6397
H -0.8101 4.3212 -0.5762
C -3.4928 2.3147 1.7704
C 1.3128 0.6884 -1.3253
H -4.5504 2.3026 1.9681
C -0.0318 1.0181 -1.2293
C 0.8734 -1.5063 -0.4355
S -2.3822 1.5110 2.7985
H 0.5113 3.3679 0.1017
H 2.9324 -3.0806 -1.0719
C -0.5024 3.3132 -0.2948
C -2.8401 2.9443 0.7557
H -1.5238 2.3747 -1.9489
SMILES: CCOc1ccc(CCc2c(Cl)csc2Cl)cc1N

18
C7H8O3
O 0.0835 1.7988 -0.6482
C 2.8772 1.6094 -0.7825
H -1.4168 -2.7955 0.2852
O 0.2566 -1.3801 0.6640
H 2.3784 0.2313 0.7380
H -3.5869 -1.1131 0.8080
C -0.2782 -0.3746 0.2450
H -2.0515 -0.0503 -0.8477
C -1.7635 -0.1702 0.1995
C 0.5984 0.7737 -0.2799
O -2.3299 -2.5360 0.1386
C 2.0874 0.4969 -0.2801
C -2.5200 -1.3213 0.8363
H -1.9930 0.7828 0.6813
H 2.2583 -0.4064 -0.8692
H 4.0984 3.3465 -1.5704
C 3.5266 2.5319 -1.2017
H -2.2249 -1.4239 1.8839
SMILES: C#CCC(=O)C(=O)CCO